**Calculated deprotonation enthalpies (gas phase, 298.15 K, ±2 kJ/mol)**

**CS(=O)(=O)C1CNCO1**

ion formed: atom; deprotonation enthalpy (kJ/mol)
[CH2-]S(=O)(=O)C1CNCO1: C; 1518
CS(=O)(=O)C1C[N-]CO1: N; 1530
CS(=O)(=O)[C-]1CNCO1: C; 1550

**CS(=O)(=O)C1CNCS1**

CS(=O)(=O)[C-]1CNCS1: C; 1496
[CH2-]S(=O)(=O)C1CNCS1: C; 1496

**CS(=O)(=O)C1COc2ccccc21**

CS(=O)(=O)[C-]1COc2ccccc21: C; 1472
[CH2-]S(=O)(=O)C1COc2ccccc21: C; 1504